**Calculated conformers of BrC(Br)CCc1ccccc1 (isolated molecules, atoms numbered as in the SMILES, hydrogens last, ±0.1 kcal/mol)**

| conformer | shape | ΔE (kcal/mol) |
| --- | --- | --- |
| 1 | Br1-C2-C4-C5 173°; C2-C4-C5-C6 -57°; C4-C5-C6-C7 -72° | 0.00 |
| 2 | Br1-C2-C4-C5 -63°; C2-C4-C5-C6 180°; C4-C5-C6-C7 -89° | 1.03 |
| 3 | Br1-C2-C4-C5 65°; C2-C4-C5-C6 177°; C4-C5-C6-C7 -88° | 1.15 |
| 4 | Br1-C2-C4-C5 75°; C2-C4-C5-C6 -68°; C4-C5-C6-C7 111° | 3.06 |
| 5 | Br1-C2-C4-C5 155°; C2-C4-C5-C6 65°; C4-C5-C6-C7 -108° | 3.73 |